Tautomeric equilibria, computed (gas phase, 298.15 K, ±0.5 kcal/mol)

tautomer A	tautomer B	ΔH (A to B) (kcal/mol)	ΔG (A to B) (kcal/mol)	B at equilibrium (%)
C=CCC(N=O)c1ccc([N+](=O)[O-])cc1	C=CCC(=NO)c1ccc([N+](=O)[O-])cc1	-18.8	-18.1	>99
C=CCC(N=O)c1ccccc1	C=CCC(=NO)c1ccccc1	-18.3	-17.5	>99
C=CCC(N=O)c1ccco1	C=CCC(=NO)c1ccco1	-19.4	-18.7	>99
C=CCC(N=O)c1ccncc1	C=CCC(=NO)c1ccncc1	-18.5	-17.7	>99
C=CCC(N=O)=C1C=CNC=C1	C=CCC(=NO)c1ccncc1	-23.1	-23.1	>99
C=CCC(Br)N=O	C=CCC(Br)=NO	-17.3	-17.1	>99
C=CCC(CC)N=O	C=CCC(CC)=NO	-17.1	-16.6	>99
C=CCC(Cc1ccccc1)N=O	C=CCC(Cc1ccccc1)=NO	-17.7	-18.0	>99
C=CC=C(O)NO	C=CCC(O)=NO	-15.4	-15.8	>99
C=CCC(O)N=O	C=CCC(O)=NO	-22.7	-22.8	>99
C=CCC(=O)NO	C=CCC(O)=NO	1.7	1.5	7